Computed isomers (isolated molecules, 298.15 K)

C7H12O3S (±0.5 kcal/mol)

isomer: enthalpy above the lowest of these (kcal/mol)
CC(=O)CCC(=O)C[S@](C)=O: 0.0
CC/C(O)=C/C(=O)C[S@](C)=O: 0.7
CCCC(=O)/C=C(\O)[S@](C)=O: 6.2
C[C@H](CS)OC(=O)C[C@@H]1CO1: 4.8
CS(=O)(=O)CC(=O)CC1CC1: 12.4

C11H15NO2S (±0.7 kcal/mol)

CS(=O)(=O)C/N=C/CCc1ccccc1: 9.0
C/N=C(\Cc1ccc(C)cc1)S(C)(=O)=O: 9.9
COc1ccc(COC(=S)CCN)cc1: 13.4
C/N=C(\CCc1ccccc1)S(C)(=O)=O: 10.4
Nc1ccc(COC(=S)CCCO)cc1: 0.0
COCCC(=S)OCc1ccc(N)cc1: 11.5
C/N=C(\Cc1ccccc1)CS(C)(=O)=O: 7.7
COc1ccc(CC(=S)OCCN)cc1: 12.1
CS(=O)(=O)C/C=N/CCc1ccccc1: 7.2
C/N=C(/CS(C)(=O)=O)c1ccc(C)cc1: 6.2
CO/C(COc1ccccc1)=N/CSC: 20.4
CO/C(CS)=N/Cc1ccc(OC)cc1: 17.4

C15H29N3O2S (±0.9 kcal/mol)

C=C[C@H]1CCC[C@@H](C(C)(C)CS(=O)(=O)NC2CNNC2)C1: 49.5
CO[C@H]1CCCC[C@H](NC(=O)[C@H]2CCCSC2)[C@H](CN)N1: 7.9
CS(=O)(=O)[C@H]1[C@@H](NCN)CCC[C@H]2CCCC[C@H]3CN[C@@]231: 44.3
CC[C@H]1NCC[C@H]2[C@H](N)[C@H]3CCCC[C@@H]3[C@@H](S(N)(=O)=O)[C@H]21: 0.0

C3H5NO3 (±0.3 kcal/mol)

NC(=O)CC(=O)O: 0.0
C[C@H]1O[C@@H]1[N+](=O)[O-]: 116.0
NCC(=O)C(=O)O: 24.9
N=C(CO)C(=O)O: 27.4
C/C(=N\O)C(=O)O: 49.6
NC(=O)[C@H]1O[C@@H]1O: 41.7